## Conformers (computed, gas phase, atoms numbered as in the SMILES, hydrogens last, ±0.1 kcal/mol)

### COc1ccc(/C=C/C(=O)CC2CC2)cc1

| conformer | shape | energy above the lowest (kcal/mol) |
| --- | --- | --- |
| 1 | C1-O2-C3-C4 1°; C5-C6-C7-C8 -174°; C7-C8-C9-O10 4°; C8-C9-C11-C12 176°; C9-C11-C12-C13 -87° | 0.00 |
| 2 | C1-O2-C3-C4 -180°; C5-C6-C7-C8 -2°; C7-C8-C9-O10 179°; C8-C9-C11-C12 -174°; C9-C11-C12-C13 157° | 0.01 |
| 3 | C1-O2-C3-C4 1°; C5-C6-C7-C8 7°; C7-C8-C9-O10 179°; C8-C9-C11-C12 -79°; C9-C11-C12-C13 -77° | 0.15 |
| 4 | C1-O2-C3-C4 0°; C5-C6-C7-C8 -8°; C7-C8-C9-O10 -180°; C8-C9-C11-C12 172°; C9-C11-C12-C13 -157° | 0.20 |
| 5 | C1-O2-C3-C4 0°; C5-C6-C7-C8 -1°; C7-C8-C9-O10 0°; C8-C9-C11-C12 -71°; C9-C11-C12-C13 91° | 0.51 |

### COc1ccc(/C=C\C(=O)CC2CC2)cc1

| conformer | shape | energy above the lowest (kcal/mol) |
| --- | --- | --- |
| 1 | C1-O2-C3-C4 179°; C5-C6-C7-C8 -147°; C7-C8-C9-O10 -127°; C8-C9-C11-C12 -168°; C9-C11-C12-C13 165° | 0.00 |
| 2 | C1-O2-C3-C4 1°; C5-C6-C7-C8 -150°; C7-C8-C9-O10 -126°; C8-C9-C11-C12 -168°; C9-C11-C12-C13 95° | 0.24 |
| 3 | C1-O2-C3-C4 -180°; C5-C6-C7-C8 -144°; C7-C8-C9-O10 -137°; C8-C9-C11-C12 91°; C9-C11-C12-C13 -153° | 0.55 |
| 4 | C1-O2-C3-C4 180°; C5-C6-C7-C8 -148°; C7-C8-C9-O10 -134°; C8-C9-C11-C12 93°; C9-C11-C12-C13 -83° | 0.57 |
| 5 | C1-O2-C3-C4 -1°; C5-C6-C7-C8 35°; C7-C8-C9-O10 -126°; C8-C9-C11-C12 -169°; C9-C11-C12-C13 -86° | 1.05 |

### COC(=O)CN=[N+]=[N-]

| conformer | shape | energy above the lowest (kcal/mol) |
| --- | --- | --- |
| 1 | C1-O2-C3-O4 0°; O2-C3-C5-N6 -169°; C3-C5-N6-N7 -62° | 0.00 |
| 2 | C1-O2-C3-O4 0°; O2-C3-C5-N6 26°; C3-C5-N6-N7 -72° | 0.66 |
| 3 | C1-O2-C3-O4 0°; O2-C3-C5-N6 179°; C3-C5-N6-N7 179° | 2.38 |
| 4 | C1-O2-C3-O4 -1°; O2-C3-C5-N6 -25°; C3-C5-N6-N7 168° | 2.72 |

### COC(CC1CCC1)(OC)P(C)C

| conformer | shape | energy above the lowest (kcal/mol) |
| --- | --- | --- |
| 1 | C1-O2-C3-C4 55°; O2-C3-C4-C5 170°; C3-C4-C5-C6 173°; O2-C3-O9-C10 -64°; O2-C3-P11-C12 31° | 0.00 |
| 2 | C1-O2-C3-C4 -54°; O2-C3-C4-C5 -52°; C3-C4-C5-C6 165°; O2-C3-O9-C10 52°; O2-C3-P11-C12 -157° | 1.92 |
| 3 | C1-O2-C3-C4 173°; O2-C3-C4-C5 -170°; C3-C4-C5-C6 145°; O2-C3-O9-C10 61°; O2-C3-P11-C12 172° | 2.22 |
| 4 | C1-O2-C3-C4 74°; O2-C3-C4-C5 57°; C3-C4-C5-C6 -179°; O2-C3-O9-C10 53°; O2-C3-P11-C12 -161° | 3.09 |

### CC(=N)OCC#N

| conformer | shape | energy above the lowest (kcal/mol) |
| --- | --- | --- |
| 1 | C1-C2-O4-C5 -180°; C2-O4-C5-C6 -178° | 0.00 |
| 2 | C1-C2-O4-C5 178°; C2-O4-C5-C6 -76° | 0.01 |
| 3 | C1-C2-O4-C5 -177°; C2-O4-C5-C6 -73° | 3.93 |
| 4 | C1-C2-O4-C5 -179°; C2-O4-C5-C6 179° | 4.48 |
| 5 | C1-C2-O4-C5 -12°; C2-O4-C5-C6 -73° | 6.50 |

### Nc1cc2c(CO)cccc2cn1

| conformer | shape | energy above the lowest (kcal/mol) |
| --- | --- | --- |
| 1 | H14-N1-C2-C3 162°; C4-C5-C6-O7 -63°; C5-C6-O7-H19 -51° | 0.00 |
| 2 | H14-N1-C2-C3 163°; C4-C5-C6-O7 174°; C5-C6-O7-H19 -69° | 1.02 |
| 3 | H14-N1-C2-C3 162°; C4-C5-C6-O7 -180°; C5-C6-O7-H19 -178° | 1.29 |
| 4 | H14-N1-C2-C3 -28°; C4-C5-C6-O7 67°; C5-C6-O7-H19 179° | 1.58 |